**Enthalpies of homolysis, computed (isolated molecules, 298.15 K, machine-learned potential, ±1.9 kJ/mol)**

OCc1coc(S)n1

bond: radicals formed; enthalpy of homolysis (kJ/mol)
C-O: [OH] (hydroxyl radical) + [CH2]c1coc(S)n1; 344.0
C-C: [CH2]O + Sc1n[c]co1; 449.9
C-S: OCc1co[c]n1 + [SH] (sulfanyl radical); 392.5
O-H: [O]Cc1coc(S)n1 + [H] (hydrogen atom); 443.0
C-H: O[CH]c1coc(S)n1 + [H] (hydrogen atom); 346.8
C-H: OCc1[c]oc(S)n1 + [H] (hydrogen atom); 511.6
S-H: OCc1coc([S])n1 + [H] (hydrogen atom); 334.5

OCc1nc(Br)co1

C-O: [OH] (hydroxyl radical) + [CH2]c1nc(Br)co1; 336.3
C-C: [CH2]O + Brc1co[c]n1; 455.8
C-Br: OCc1n[c]co1 + [Br] (bromine atom); 357.2
O-H: [O]Cc1nc(Br)co1 + [H] (hydrogen atom); 450.6
C-H: O[CH]c1nc(Br)co1 + [H] (hydrogen atom); 339.3
C-H: OCc1nc(Br)[c]o1 + [H] (hydrogen atom); 516.2

OCc1nc(Cl)co1

C-O: [OH] (hydroxyl radical) + [CH2]c1nc(Cl)co1; 336.0
C-C: [CH2]O + Clc1co[c]n1; 455.6
C-Cl: OCc1n[c]co1 + [Cl] (chlorine atom); 419.5
O-H: [O]Cc1nc(Cl)co1 + [H] (hydrogen atom); 450.5
C-H: O[CH]c1nc(Cl)co1 + [H] (hydrogen atom); 339.1
C-H: OCc1nc(Cl)[c]o1 + [H] (hydrogen atom); 516.4

OCc1nc(O)co1

C-O: [OH] (hydroxyl radical) + [CH2]c1nc(O)co1; 328.5
C-C: [CH2]O + Oc1co[c]n1; 452.9
C-O: OCc1n[c]co1 + [OH] (hydroxyl radical); 492.7
O-H: [O]Cc1nc(O)co1 + [H] (hydrogen atom); 449.8
C-H: O[CH]c1nc(O)co1 + [H] (hydrogen atom); 336.6
O-H: [O]c1coc(CO)n1 + [H] (hydrogen atom); 343.0
C-H: OCc1nc(O)[c]o1 + [H] (hydrogen atom); 517.9

OCc1ncco1

C-O: [OH] (hydroxyl radical) + [CH2]c1ncco1; 339.9
C-C: [CH2]O + [c]1ncco1; 454.5
O-H: [O]Cc1ncco1 + [H] (hydrogen atom); 451.0
C-H: O[CH]c1ncco1 + [H] (hydrogen atom); 342.1
C-H: OCc1n[c]co1 + [H] (hydrogen atom); 500.1
C-H: OCc1nc[c]o1 + [H] (hydrogen atom); 509.3

Oc1coc(C2CC2)n1

C-O: [OH] (hydroxyl radical) + [c]1coc(C2CC2)n1; 492.2
C-C: Oc1co[c]n1 + [CH]1CC1; 515.4
O-H: [O]c1coc(C2CC2)n1 + [H] (hydrogen atom); 338.7
C-H: Oc1[c]oc(C2CC2)n1 + [H] (hydrogen atom); 516.4
C-H: Oc1coc([C]2CC2)n1 + [H] (hydrogen atom); 412.8
C-H: Oc1coc(C2[CH]C2)n1 + [H] (hydrogen atom); 456.3

Oc1coc(O)n1

C-O: [OH] (hydroxyl radical) + Oc1n[c]co1; 493.4
C-O: Oc1co[c]n1 + [OH] (hydroxyl radical); 509.9
O-H: [O]c1coc(O)n1 + [H] (hydrogen atom); 330.9
C-H: Oc1[c]oc(O)n1 + [H] (hydrogen atom); 498.6
O-H: [O]c1nc(O)co1 + [H] (hydrogen atom); 297.3

Oc1coc(S)n1

C-O: [OH] (hydroxyl radical) + Sc1n[c]co1; 492.9
C-S: Oc1co[c]n1 + [SH] (sulfanyl radical); 392.6
O-H: [O]c1coc(S)n1 + [H] (hydrogen atom); 339.5
C-H: Oc1[c]oc(S)n1 + [H] (hydrogen atom); 501.8
S-H: Oc1coc([S])n1 + [H] (hydrogen atom); 319.8